Reaction thermochemistry, computed (isolated molecules, 298.15 K, machine-learned potential, ±0.8 kcal/mol)

reaction: ΔH (kcal/mol) | ΔG (kcal/mol)
CC(NC(=O)c1ccccc1)S(C)(=O)=O + C → CC(NC=O)S(C)(=O)=O + Cc1ccccc1: 9.4 | 6.0
C=CC=C(C(=O)CC(=O)O)C(C)C + Br → CC(C)C(=CCCBr)C(=O)CC(=O)O: -12.5 | -1.4